A distorted molecule, calculated positions (Å), relaxed positions (Å), forces (kcal/mol/Å, ±0.2) and work on the way back, half of force times distance (kcal/mol). Atoms in the order of the SMILES, hydrogens last

## CN(C=O)COc1ccccc1

23
positions, relaxed positions, forces, work
C -1.536 2.131 -0.918 -1.547 2.150 -0.926 -23.0 5.3 -20.0 0.3
N -1.020 0.915 -1.536 -1.013 0.947 -1.528 11.1 45.0 3.5 0.8
C -0.061 1.022 -2.503 -0.059 0.998 -2.493 -1.1 -49.4 -4.1 0.6
O 0.445 0.049 -3.062 0.429 0.036 -3.053 -7.2 23.7 8.9 -0.1
C -1.549 -0.315 -1.090 -1.556 -0.313 -1.092 -26.8 -18.9 -18.5 0.1
O -1.432 -0.523 0.294 -1.420 -0.496 0.299 -4.0 3.3 -10.8 0.0
C -0.187 -0.722 0.812 -0.167 -0.736 0.803 14.2 -1.0 -12.6 0.2
C 0.987 -0.955 0.072 0.964 -0.971 0.028 -55.3 4.8 -77.9 2.3
C 2.170 -1.215 0.648 2.177 -1.225 0.668 34.5 -2.9 38.9 0.5
C 2.260 -1.216 2.055 2.269 -1.242 2.051 2.2 -2.6 -6.8 0.1
C 1.139 -0.967 2.809 1.128 -1.004 2.813 -32.5 6.7 -37.4 0.0
C -0.120 -0.704 2.159 -0.085 -0.747 2.195 64.1 -14.3 39.7 2.1
H -2.637 2.239 -1.090 -2.616 2.233 -1.121 18.8 -3.3 -1.1 0.2
H -1.396 2.152 0.137 -1.387 2.142 0.150 6.5 -5.8 19.0 0.2
H -1.032 3.009 -1.329 -1.044 3.013 -1.352 -1.9 -5.0 -2.0 0.0
H 0.196 2.042 -2.753 0.241 2.029 -2.726 2.9 11.0 -0.7 0.0
H -2.654 -0.315 -1.290 -2.633 -0.327 -1.256 21.0 -3.0 7.8 0.4
H -1.070 -1.088 -1.698 -1.076 -1.102 -1.668 -3.2 -1.2 5.9 0.1
H 0.871 -0.966 -1.057 0.926 -0.958 -1.051 11.3 0.5 34.9 0.4
H 3.070 -1.398 0.082 3.054 -1.407 0.063 -2.5 -0.7 -5.7 0.1
H 3.192 -1.434 2.545 3.216 -1.441 2.533 4.7 0.1 0.3 0.1
H 1.195 -0.979 3.863 1.183 -1.018 3.893 -1.2 0.7 21.7 0.3
H -0.957 -0.545 2.756 -0.983 -0.562 2.769 -32.5 7.1 17.2 0.5

Sum of the work: 9.1 kcal/mol. Energy above the relaxed shape: 9.0 kcal/mol